**Computed isomers (gas phase, 298.15 K)**

**C12H11FN8S (±0.014 eV)**

{"isomer": "C#C[C@@H]1c2cnsc2[C@@H](/C(=N/c2cnncn2)NN)N[C@H]1F", "delta_h_relative_to_the_lowest_isomer_listed_ev": 0.088}
{"isomer": "C#C[C@@H]1c2cnsc2[C@@H](/C(=N/c2cnncn2)NN)N[C@@H]1F", "delta_h_relative_to_the_lowest_isomer_listed_ev": 0.045}
{"isomer": "C#C[C@@H]1c2cnsc2[C@@H](/C(=N\\c2cnncn2)NN)N[C@@H]1F", "delta_h_relative_to_the_lowest_isomer_listed_ev": 0.007}
{"isomer": "C#C[C@@H]1c2cnsc2[C@@H](/C(=N\\c2cnncn2)NN)N[C@H]1F", "delta_h_relative_to_the_lowest_isomer_listed_ev": 0.000}

**C9H17N3O2 (±0.03 eV)**

{"isomer": "NC[C@@H]1CC[C@@]2(NO)C[C@H]2[C@@H]1/C=N/O", "delta_h_relative_to_the_lowest_isomer_listed_ev": 5.172}
{"isomer": "O=[N+]([O-])[C@@]12CCCCN[C@@H]1NCCC2", "delta_h_relative_to_the_lowest_isomer_listed_ev": 3.939}
{"isomer": "CNCCOc1c[nH]c(C)c1CNO", "delta_h_relative_to_the_lowest_isomer_listed_ev": 3.880}
{"isomer": "CN(C)[C@@]1(C#N)COCN(CCO)C1", "delta_h_relative_to_the_lowest_isomer_listed_ev": 2.976}
{"isomer": "CN(C)[C@@H](CCCO)Oc1cnc[nH]1", "delta_h_relative_to_the_lowest_isomer_listed_ev": 2.261}
{"isomer": "CC(=O)NN1CC[C@@H](N(C)C)CC1=O", "delta_h_relative_to_the_lowest_isomer_listed_ev": 1.725}
{"isomer": "CC(=O)N[C@@H]1CCN(N(C)C)C(=O)C1", "delta_h_relative_to_the_lowest_isomer_listed_ev": 1.510}
{"isomer": "O=C(N[C@@H]1CCCN1)[C@H]1CCNCO1", "delta_h_relative_to_the_lowest_isomer_listed_ev": 1.312}
{"isomer": "CN[C@@]1(C(N)=O)OCC[C@@H]2CNC[C@@H]21", "delta_h_relative_to_the_lowest_isomer_listed_ev": 1.220}
{"isomer": "CC(=O)N[C@@H]1C[C@@H]2[C@@H](CCN2CO)N1", "delta_h_relative_to_the_lowest_isomer_listed_ev": 1.174}
{"isomer": "CC(=O)NC1CCN(NC(C)=O)CC1", "delta_h_relative_to_the_lowest_isomer_listed_ev": 1.164}
{"isomer": "CC(=O)N[C@@H]1CCC[C@@H](NC(C)=O)N1", "delta_h_relative_to_the_lowest_isomer_listed_ev": 0.000}

**C6H13NO2S (±0.009 eV)**

{"isomer": "CCC/N=C\\CS(C)(=O)=O", "delta_h_relative_to_the_lowest_isomer_listed_ev": 0.203}
{"isomer": "CCC/N=C/CS(C)(=O)=O", "delta_h_relative_to_the_lowest_isomer_listed_ev": 0.000}

**C5H7NO4 (±0.009 eV)**

{"isomer": "O=C(CO)O/N=C\\[C@@H]1CO1", "delta_h_relative_to_the_lowest_isomer_listed_ev": 0.030}
{"isomer": "O=C(CO)O/N=C/[C@@H]1CO1", "delta_h_relative_to_the_lowest_isomer_listed_ev": 0.000}

**C19H27NO2 (±0.04 eV)**

{"isomer": "CC(C)(C)COc1cc2ccc(C(C)(C)C)cc2cc1NO", "delta_h_relative_to_the_lowest_isomer_listed_ev": 1.525}
{"isomer": "CC(=O)c1ccccc1CCC[C@@H]1CNC[C@@H]2CCOC[C@@H]12", "delta_h_relative_to_the_lowest_isomer_listed_ev": 0.913}
{"isomer": "C[C@@H](O)[C@@]12CCCC[C@@H]1[C@H](CC(=O)c1cccnc1)CCC2", "delta_h_relative_to_the_lowest_isomer_listed_ev": 0.247}
{"isomer": "C[C@@]12CCCCC[C@@H]1[C@@H](C(=O)NCOc1ccccc1)CC2", "delta_h_relative_to_the_lowest_isomer_listed_ev": 0.000}

**C9H14O2 (±0.009 eV)**

{"isomer": "C=CO[C@@H](/C=C\\C1CC1)OC", "delta_h_relative_to_the_lowest_isomer_listed_ev": 0.004}
{"isomer": "C=CO[C@@H](/C=C/C1CC1)OC", "delta_h_relative_to_the_lowest_isomer_listed_ev": 0.000}